Conformers, computed (gas phase, atoms numbered as in the SMILES, hydrogens last, ±0.1 kcal/mol)

**COc1cnc(C)nc1C(=O)O[C@@H]1CCCC[C@H]2CSCC[C@@H]2N1**

| conformer | shape | energy above the lowest (kcal/mol) |
| --- | --- | --- |
| 1 | C1-O2-C3-C4 2°; N8-C9-C10-O11 75°; C9-C10-O12-C13 -169°; C10-O12-C13-C14 -163°; C17 on C18 equatorial; N24 on C23 equatorial | 0.00 |
| 2 | C1-O2-C3-C4 1°; N8-C9-C10-O11 -74°; C9-C10-O12-C13 179°; C10-O12-C13-C14 -81°; C17 on C18 equatorial; N24 on C23 equatorial | 1.72 |
| 3 | C1-O2-C3-C4 -3°; N8-C9-C10-O11 121°; C9-C10-O12-C13 178°; C10-O12-C13-C14 -82°; C17 on C18 equatorial; N24 on C23 equatorial | 1.80 |
| 4 | C1-O2-C3-C4 88°; N8-C9-C10-O11 -129°; C9-C10-O12-C13 -176°; C10-O12-C13-C14 -85°; C17 on C18 equatorial; N24 on C23 equatorial | 2.09 |
| 5 | C1-O2-C3-C4 88°; N8-C9-C10-O11 -129°; C9-C10-O12-C13 -175°; C10-O12-C13-C14 -110°; C17 on C18 equatorial; N24 on C23 equatorial | 2.32 |

**N[C@@H]1CCSC[C@@H](N)[C@@H]1NC(=O)NC1CC1**

| conformer | shape | energy above the lowest (kcal/mol) |
| --- | --- | --- |
| 1 | H17-N1-C2-C3 -57°; C6-C7-N8-H27 50°; C7-C9-N10-C11 -66°; C9-N10-C11-O12 -18°; N10-C11-N13-C14 -20°; hydrogen bond N1-H···O12 2.01 Å | 0.00 |
| 2 | H17-N1-C2-C3 -53°; C6-C7-N8-H27 172°; C7-C9-N10-C11 157°; C9-N10-C11-O12 -10°; N10-C11-N13-C14 18° | 2.14 |
| 3 | H17-N1-C2-C3 -58°; C6-C7-N8-H27 61°; C7-C9-N10-C11 156°; C9-N10-C11-O12 14°; N10-C11-N13-C14 174° | 2.30 |
| 4 | H17-N1-C2-C3 57°; C6-C7-N8-H27 175°; C7-C9-N10-C11 98°; C9-N10-C11-O12 0°; N10-C11-N13-C14 -20° | 2.51 |
| 5 | H17-N1-C2-C3 -43°; C6-C7-N8-H27 71°; C7-C9-N10-C11 157°; C9-N10-C11-O12 -6°; N10-C11-N13-C14 -171°; hydrogen bond N1-H···O12 2.10 Å | 3.09 |

**N[C@@H]1CCSC[C@H](N)[C@H]1NC(=O)NC1CC1**

| conformer | shape | energy above the lowest (kcal/mol) |
| --- | --- | --- |
| 1 | H17-N1-C2-C3 -60°; C6-C7-N8-H27 -57°; C7-C9-N10-C11 -156°; C9-N10-C11-O12 15°; N10-C11-N13-C14 21° | 0.00 |
| 2 | H17-N1-C2-C3 69°; C6-C7-N8-H27 -62°; C7-C9-N10-C11 72°; C9-N10-C11-O12 -4°; N10-C11-N13-C14 17° | 1.39 |
| 3 | H17-N1-C2-C3 -67°; C6-C7-N8-H27 -177°; C7-C9-N10-C11 -74°; C9-N10-C11-O12 12°; N10-C11-N13-C14 -16°; hydrogen bond N8-H···O12 2.17 Å; hydrogen bond N10-H···N1 2.08 Å | 3.04 |
| 4 | H17-N1-C2-C3 178°; C6-C7-N8-H27 -58°; C7-C9-N10-C11 -140°; C9-N10-C11-O12 -9°; N10-C11-N13-C14 169° | 3.06 |
| 5 | H17-N1-C2-C3 175°; C6-C7-N8-H27 71°; C7-C9-N10-C11 63°; C9-N10-C11-O12 17°; N10-C11-N13-C14 -169° | 3.31 |